Computed electron affinities of radicals (isolated molecules, 298.15 K, from a machine-learned potential, ±0.8 kcal/mol)

| radical | anion | electron affinity (kcal/mol) |
| --- | --- | --- |
| [CH2]C(=O)c1cccc2cc(NC)c3ocnc3c12 | [CH2-]C(=O)c1cccc2cc(NC)c3ocnc3c12 | 41.8 |
| [CH2]C(=O)Nc1cc(C(=O)Oc2nnc(NC)cc2[N+](=O)[O-])[nH]n1 | [CH2-]C(=O)Nc1cc(C(=O)Oc2nnc(NC)cc2[N+](=O)[O-])[nH]n1 | 45.7 |
| C[N]c1cc2cccc(C(C)=O)c2c2ncoc12 | C[N-]c1cc2cccc(C(C)=O)c2c2ncoc12 | 54.2 |
| CNc1cc([N+](=O)[O-])c(OC(=O)c2cc([N]C(C)=O)n[nH]2)nn1 | CNc1cc([N+](=O)[O-])c(OC(=O)c2cc([N-]C(C)=O)n[nH]2)nn1 | 68.7 |
| C[N]c1cc([N+](=O)[O-])c(OC(=O)c2cc(NC(C)=O)n[nH]2)nn1 | C[N-]c1cc([N+](=O)[O-])c(OC(=O)c2cc(NC(C)=O)n[nH]2)nn1 | 70.5 |
| CNc1cc([N+](=O)[O-])c(OC(=O)C2=CC(NC(C)=O)=N[N]2)nn1 | CNc1cc([N+](=O)[O-])c(OC(=O)c2cc(NC(C)=O)n[n-]2)nn1 | 81.1 |